## Computed bond dissociation enthalpies (gas phase, 298.15 K, ±2 kJ/mol)

### OCc1cc(O)no1

| bond | radicals formed | bond dissociation enthalpy (kJ/mol) |
| --- | --- | --- |
| C-O | [OH] + [CH2]c1cc(O)no1 | 331.8 |
| C-C | [CH2]O + Oc1c[c]on1 | 442.5 |
| C-O | OCc1c[c]no1 + [OH] | 488.4 |
| O-H | [O]Cc1cc(O)no1 + [H] | 440.9 |
| C-H | O[CH]c1cc(O)no1 + [H] | 349.2 |
| C-H | OCc1[c]c(O)no1 + [H] | 512.1 |
| O-H | [O]c1cc(CO)on1 + [H] | 387.5 |

### CSCNS(=O)(=O)C[N+](=O)[O-]

| bond | radicals formed | bond dissociation enthalpy (kJ/mol) |
| --- | --- | --- |
| C-S | [CH3] + O=[N+]([O-])CS(=O)(=O)NC[S] | 318.5 |
| C-S | C[S] + [CH2]NS(=O)(=O)C[N+](=O)[O-] | 295.2 |
| C-N | [CH2]SC + [NH]S(=O)(=O)C[N+](=O)[O-] | 366.7 |
| N-S | CSC[NH] + O=[N+]([O-])C[S](=O)=O | 333.2 |
| C-S | CSCN[S](=O)=O + [CH2][N+](=O)[O-] | 288.6 |
| C-H | [CH2]SCNS(=O)(=O)C[N+](=O)[O-] + [H] | 401.0 |
| C-H | CS[CH]NS(=O)(=O)C[N+](=O)[O-] + [H] | 389.0 |
| N-H | CSC[N]S(=O)(=O)C[N+](=O)[O-] + [H] | 438.7 |
| C-H | CSCNS(=O)(=O)[CH][N+](=O)[O-] + [H] | 414.7 |
| C-N | [CH2]S(=O)(=O)NCSC + O=[N+][O-] | 239.2 |

### O=C(Nc1c[nH]cn1)C1CNCC2Cc3nncnc3CCC21

| bond | radicals formed | bond dissociation enthalpy (kJ/mol) |
| --- | --- | --- |
| C-N | O=[C]C1CNCC2Cc3nncnc3CCC12 + [NH]c1c[nH]cn1 | 357.8 |
| C-N | [NH]C(=O)C1CNCC2Cc3nncnc3CCC21 + [c]1c[nH]cn1 | 503.2 |
| C-C | O=[C]Nc1c[nH]cn1 + [CH]1CNCC2Cc3nncnc3CCC12 | 377.1 |
| N-H | O=C([N]c1c[nH]cn1)C1CNCC2Cc3nncnc3CCC21 + [H] | 407.5 |
| C-H | O=C(Nc1[c][nH]cn1)C1CNCC2Cc3nncnc3CCC21 + [H] | 512.6 |
| N-H | O=C(NC1=C[N]C=N1)C1CNCC2Cc3nncnc3CCC21 + [H] | 376.9 |
| C-H | O=C(Nc1c[nH][c]n1)C1CNCC2Cc3nncnc3CCC21 + [H] | 492.9 |
| C-H | O=C(Nc1c[nH]cn1)[C]1CNCC2Cc3nncnc3CCC12 + [H] | 399.2 |
| C-H | O=C(Nc1c[nH]cn1)C1[CH]NCC2Cc3nncnc3CCC21 + [H] | 383.7 |
| N-H | O=C(Nc1c[nH]cn1)C1C[N]CC2Cc3nncnc3CCC21 + [H] | 399.3 |
| C-H | O=C(Nc1c[nH]cn1)C1CN[CH]C2Cc3nncnc3CCC21 + [H] | 397.6 |
| C-H | O=C(Nc1c[nH]cn1)C1CNC[C]2Cc3nncnc3CCC21 + [H] | 416.3 |
| C-H | O=C(Nc1c[nH]cn1)C1CNCC2[CH]c3nncnc3CCC21 + [H] | 388.5 |
| C-H | O=C(Nc1c[nH]cn1)C1CNCC2Cc3nn[c]nc3CCC21 + [H] | 454.9 |
| C-H | O=C(Nc1c[nH]cn1)C1CNCC2Cc3nncnc3[CH]CC21 + [H] | 386.8 |
| C-H | O=C(Nc1c[nH]cn1)C1CNCC2Cc3nncnc3C[CH]C21 + [H] | 412.0 |
| C-H | O=C(Nc1c[nH]cn1)C1CNCC2Cc3nncnc3CC[C]21 + [H] | 403.2 |

### CC(=O)C(C)=C=O

| bond | radicals formed | bond dissociation enthalpy (kJ/mol) |
| --- | --- | --- |
| C-C | [CH3] + CC([C]=O)=C=O | 355.9 |
| C-C | C[C]=O + C[C]=C=O | 377.8 |
| C-C | CC(=O)[C]=C=O + [CH3] | 404.0 |
| C-H | [CH2]C(=O)C(C)=C=O + [H] | 406.2 |
| C-H | [CH2]C(=C=O)C(C)=O + [H] | 391.3 |

### NN1CCC(CO)CC1

| bond | radicals formed | bond dissociation enthalpy (kJ/mol) |
| --- | --- | --- |
| N-N | [NH2] + OCC1CC[N]CC1 | 269.1 |
| C-C | NN1CC[CH]CC1 + [CH2]O | 360.7 |
| C-O | [CH2]C1CCN(N)CC1 + [OH] | 395.3 |
| N-H | [NH]N1CCC(CO)CC1 + [H] | 339.5 |
| C-H | NN1[CH]CC(CO)CC1 + [H] | 388.4 |
| C-H | NN1C[CH]C(CO)CC1 + [H] | 420.7 |
| C-H | NN1CC[C](CO)CC1 + [H] | 409.2 |
| C-H | NN1CCC([CH]O)CC1 + [H] | 398.4 |
| O-H | NN1CCC(C[O])CC1 + [H] | 437.4 |

### CC(C)c1cccc(CCS)c1

| bond | radicals formed | bond dissociation enthalpy (kJ/mol) |
| --- | --- | --- |
| C-C | [CH3] + C[CH]c1cccc(CCS)c1 | 320.9 |
| C-C | C[CH]C + SCCc1c[c]ccc1 | 422.4 |
| C-C | CC(C)c1c[c]ccc1 + [CH2]CS | 429.7 |
| C-C | [CH2]c1cccc(C(C)C)c1 + [CH2]S | 302.5 |
| C-S | [CH2]Cc1cccc(C(C)C)c1 + [SH] | 318.8 |
| C-H | [CH2]C(C)c1cccc(CCS)c1 + [H] | 425.6 |
| C-H | C[C](C)c1cccc(CCS)c1 + [H] | 363.9 |
| C-H | CC(C)c1[c]ccc(CCS)c1 + [H] | 470.4 |
| C-H | CC(C)c1c[c]cc(CCS)c1 + [H] | 470.3 |
| C-H | CC(C)c1cc[c]c(CCS)c1 + [H] | 471.4 |
| C-H | CC(C)c1cccc([CH]CS)c1 + [H] | 368.6 |
| C-H | CC(C)c1cccc(C[CH]S)c1 + [H] | 393.5 |
| S-H | CC(C)c1cccc(CC[S])c1 + [H] | 367.6 |
| C-H | CC(C)c1[c]c(CCS)ccc1 + [H] | 468.2 |